Bond dissociation enthalpies, computed (isolated molecules, 298.15 K, ±2 kJ/mol):

N#CCOC(=O)NCCN

bond: radicals formed | bond dissociation enthalpy (kJ/mol)
C-C: [C]#N + [CH2]OC(=O)NCCN | 480.3
C-O: [CH2]C#N + NCCNC([O])=O | 321.2
C-O: N#CC[O] + NCCN[C]=O | 419.0
C-N: N#CCO[C]=O + [NH]CCN | 440.3
C-N: N#CCOC([NH])=O + [CH2]CN | 419.5
C-C: [CH2]NC(=O)OCC#N + [CH2]N | 331.0
C-N: [CH2]CNC(=O)OCC#N + [NH2] | 369.5
C-H: N#C[CH]OC(=O)NCCN + [H] | 373.8
N-H: N#CCOC(=O)[N]CCN + [H] | 462.6
C-H: N#CCOC(=O)N[CH]CN + [H] | 390.3
C-H: N#CCOC(=O)NC[CH]N + [H] | 384.7
N-H: N#CCOC(=O)NCC[NH] + [H] | 418.6

N#CCOC(=O)NCCO

C-C: [C]#N + [CH2]OC(=O)NCCO | 480.7
C-O: [CH2]C#N + [O]C(=O)NCCO | 322.9
C-O: N#CC[O] + O=[C]NCCO | 420.3
C-N: N#CCO[C]=O + [NH]CCO | 435.5
C-N: N#CCOC([NH])=O + [CH2]CO | 416.7
C-C: [CH2]NC(=O)OCC#N + [CH2]O | 346.4
C-O: [CH2]CNC(=O)OCC#N + [OH] | 402.8
C-H: N#C[CH]OC(=O)NCCO + [H] | 376.0
N-H: N#CCOC(=O)[N]CCO + [H] | 456.8
C-H: N#CCOC(=O)N[CH]CO + [H] | 393.8
C-H: N#CCOC(=O)NC[CH]O + [H] | 392.0
O-H: N#CCOC(=O)NCC[O] + [H] | 443.4

N#CCOC(=O)NCCl

C-C: [C]#N + [CH2]OC(=O)NCCl | 478.0
C-O: [CH2]C#N + [O]C(=O)NCCl | 325.5
C-O: N#CC[O] + O=[C]NCCl | 422.7
C-N: N#CCO[C]=O + [NH]CCl | 432.6
C-N: N#CCOC([NH])=O + [CH2]Cl | 402.8
C-Cl: [CH2]NC(=O)OCC#N + [Cl] | 329.8
C-H: N#C[CH]OC(=O)NCCl + [H] | 378.8
N-H: N#CCOC(=O)[N]CCl + [H] | 465.7
C-H: N#CCOC(=O)N[CH]Cl + [H] | 402.3

N#CCOC(=O)NC[N+](=O)[O-]

C-C: [C]#N + [CH2]OC(=O)NC[N+](=O)[O-] | 477.7
C-O: [CH2]C#N + [O]C(=O)NC[N+](=O)[O-] | 329.1
C-O: N#CC[O] + O=[C]NC[N+](=O)[O-] | 426.4
C-N: N#CCO[C]=O + [NH]C[N+](=O)[O-] | 430.1
C-N: N#CCOC([NH])=O + [CH2][N+](=O)[O-] | 409.6
C-H: N#C[CH]OC(=O)NC[N+](=O)[O-] + [H] | 381.1
N-H: N#CCOC(=O)[N]C[N+](=O)[O-] + [H] | 470.7
C-H: N#CCOC(=O)N[CH][N+](=O)[O-] + [H] | 377.7
C-N: [CH2]NC(=O)OCC#N + O=[N+][O-] | 232.2

NC(=O)CNC(=O)OCBr

C-N: [NH2] + O=[C]CNC(=O)OCBr | 423.3
C-C: N[C]=O + [CH2]NC(=O)OCBr | 344.3
C-N: [CH2]C(N)=O + [NH]C(=O)OCBr | 399.3
C-N: [NH]CC(N)=O + O=[C]OCBr | 427.9
C-O: NC(=O)CN[C]=O + [O]CBr | 405.1
C-O: NC(=O)CNC([O])=O + [CH2]Br | 367.5
C-Br: [CH2]OC(=O)NCC(N)=O + [Br] | 287.1
N-H: [NH]C(=O)CNC(=O)OCBr + [H] | 482.3
C-H: NC(=O)[CH]NC(=O)OCBr + [H] | 364.4
N-H: NC(=O)C[N]C(=O)OCBr + [H] | 461.7
C-H: NC(=O)CNC(=O)O[CH]Br + [H] | 417.3

NC(=O)CNC(=O)OCC(N)=O

C-N: [NH2] + NC(=O)COC(=O)NC[C]=O | 426.4
C-C: N[C]=O + [CH2]NC(=O)OCC(N)=O | 349.0
C-N: [CH2]C(N)=O + [NH]C(=O)OCC(N)=O | 399.7
C-N: [NH]CC(N)=O + NC(=O)CO[C]=O | 429.5
C-O: NC(=O)CN[C]=O + NC(=O)C[O] | 415.7
C-O: NC(=O)CNC([O])=O + [CH2]C(N)=O | 363.9
C-C: [CH2]OC(=O)NCC(N)=O + N[C]=O | 365.6
C-N: NC(=O)CNC(=O)OC[C]=O + [NH2] | 425.2
N-H: [NH]C(=O)CNC(=O)OCC(N)=O + [H] | 475.9
C-H: NC(=O)[CH]NC(=O)OCC(N)=O + [H] | 363.2
N-H: NC(=O)C[N]C(=O)OCC(N)=O + [H] | 453.1
C-H: NC(=O)[CH]OC(=O)NCC(N)=O + [H] | 408.9
N-H: [NH]C(=O)COC(=O)NCC(N)=O + [H] | 483.0

NC(=O)CNC(=O)OCC1CC1

C-N: [NH2] + O=[C]CNC(=O)OCC1CC1 | 421.8
C-C: N[C]=O + [CH2]NC(=O)OCC1CC1 | 344.4
C-N: [CH2]C(N)=O + [NH]C(=O)OCC1CC1 | 394.1
C-N: [NH]CC(N)=O + O=[C]OCC1CC1 | 420.6
C-O: NC(=O)CN[C]=O + [O]CC1CC1 | 418.9
C-O: NC(=O)CNC([O])=O + [CH2]C1CC1 | 368.6
C-C: [CH2]OC(=O)NCC(N)=O + [CH]1CC1 | 415.7
N-H: [NH]C(=O)CNC(=O)OCC1CC1 + [H] | 475.7
C-H: NC(=O)[CH]NC(=O)OCC1CC1 + [H] | 355.5
N-H: NC(=O)C[N]C(=O)OCC1CC1 + [H] | 455.6
C-H: NC(=O)CNC(=O)O[CH]C1CC1 + [H] | 406.6
C-H: NC(=O)CNC(=O)OC[C]1CC1 + [H] | 449.7
C-H: NC(=O)CNC(=O)OCC1[CH]C1 + [H] | 456.6

NC(=O)CNC(=O)OCC=O

C-N: [NH2] + O=[C]CNC(=O)OCC=O | 427.7
C-C: N[C]=O + [CH2]NC(=O)OCC=O | 349.6
C-N: [CH2]C(N)=O + [NH]C(=O)OCC=O | 399.4
C-N: [NH]CC(N)=O + O=[C]OCC=O | 433.8
C-O: NC(=O)CN[C]=O + [O]CC=O | 423.2
C-O: NC(=O)CNC([O])=O + [CH2]C=O | 342.9
C-C: [CH2]OC(=O)NCC(N)=O + [CH]=O | 344.4
N-H: [NH]C(=O)CNC(=O)OCC=O + [H] | 481.9
C-H: NC(=O)[CH]NC(=O)OCC=O + [H] | 361.7
N-H: NC(=O)C[N]C(=O)OCC=O + [H] | 457.9
C-H: NC(=O)CNC(=O)O[CH]C=O + [H] | 375.7
C-H: NC(=O)CNC(=O)OC[C]=O + [H] | 380.7